# Electron affinities of radicals, calculated (isolated molecules, 298.15 K, machine-learned potential, ±0.02 eV)

radical	anion	electron affinity (eV)
[O]c1nc(Cl)co1	[O-]c1nc(Cl)co1	2.824
CC1CCC(C=N[O])S1	CC1CCC(C=N[O-])S1	1.726
[CH2]S(=O)(=O)c1cnon1	[CH2-]S(=O)(=O)c1cnon1	3.020
[S]C1C=CCCC1	[S-]C1C=CCCC1	2.122
[C]#CCC(O)CCN	[C-]#CCC(O)CCN	3.211
C#CCC([O])CCN	C#CCC([O-])CCN	2.516